# Calculated tautomers (isolated molecules, 298.15 K, ±1 to 3 kJ/mol)

| tautomer A | tautomer B | ΔH (A to B) (kJ/mol) | ΔG (A to B) (kJ/mol) |
| --- | --- | --- | --- |
| NCCC=O | NCC=CO | 23 | 25 |
| CP(C)c1c[nH]c(=O)[nH]c1=N | CP(C)c1c[nH]c(=O)nc1N | -6 | -7 |
| CP(C)c1c[nH]c(O)nc1=N | CP(C)c1c[nH]c(=O)nc1N | -61 | -62 |
| CP(C)c1cnc(O)nc1N | CP(C)c1c[nH]c(=O)nc1N | 3 | 2 |
| CP(C)c1cnc(O)[nH]c1=N | CP(C)c1c[nH]c(=O)nc1N | -51 | -54 |
| NCNN=c1cn[nH]o1 | NCNNc1cnno1 | -70 | -69 |
| NCN=NC1=CNNO1 | NCNNc1cnno1 | -168 | -168 |
| NC(=O)C=C(O)C(O)=C1C=CNC=C1 | NC(=O)CC(=O)C(O)c1ccncc1 | -56 | -55 |
| NC(O)=CC(=O)C(O)c1ccncc1 | NC(=O)CC(=O)C(O)c1ccncc1 | -12 | -13 |
| N=C(O)CC(O)C(=O)c1ccncc1 | NC(=O)CC(=O)C(O)c1ccncc1 | -54 | -54 |
| NC(=O)C=C(O)C(=O)C1C=CNC=C1 | NC(=O)CC(=O)C(O)c1ccncc1 | -78 | -75 |
| N#CCC=CCC=N | N#CCC=CC=CN | -19 | -17 |
| C=C(O)OC(O)(O)CCF | CC(=O)OC(O)(O)CCF | -109 | -111 |